Enthalpies of homolysis of Nc1nc2ccc(C=O)cc2[nH]1 (calculated, gas phase, 298.15 K, from a machine-learned potential, ±0.5 kcal/mol):

bond	radicals formed	enthalpy of homolysis (kcal/mol)
N-H	NC1=Nc2ccc(C=O)cc2[N]1 + [H] (hydrogen atom)	88.5
N-H	[NH]c1nc2ccc(C=O)cc2[nH]1 + [H] (hydrogen atom)	89.1
C-H	Nc1nc2ccc([C]=O)cc2[nH]1 + [H] (hydrogen atom)	91.1
C-C	Nc1nc2cc[c]cc2[nH]1 + [CH]=O (formyl radical)	101.7
C-N	[NH2] (amino radical) + O=Cc1ccc2n[c][nH]c2c1	112.9
C-H	Nc1nc2c[c]c(C=O)cc2[nH]1 + [H] (hydrogen atom)	113.7
C-H	Nc1nc2ccc(C=O)[c]c2[nH]1 + [H] (hydrogen atom)	114.8
C-H	Nc1nc2[c]cc(C=O)cc2[nH]1 + [H] (hydrogen atom)	114.9